Isomers (computed, isolated molecules, 298.15 K)

C19H23NO4 (±0.015 eV):

isomer: relative enthalpy (eV)
Nc1cccc([C@H](O)O[C@]2(C[C@@H](O)c3ccccc3)CCCO2)c1: 0.053
Nc1cccc([C@H](O)O[C@]2(C[C@H](O)c3ccccc3)CCCO2)c1: 0.038
Nc1cccc([C@H](O)O[C@@]2(C[C@H](O)c3ccccc3)CCCO2)c1: 0.025
Nc1cccc([C@H](O)O[C@@]2(C[C@@H](O)c3ccccc3)CCCO2)c1: 0.000

C9H17NO2S (±0.01 eV):

NS(=O)(=O)[C@H]1CC[C@H]2CCC[C@@H]2C1: 0.074
NS(=O)(=O)[C@H]1CC[C@@H]2CCC[C@@H]2C1: 0.028
NS(=O)(=O)[C@H]1CC[C@H]2CCC[C@H]2C1: 0.021
NS(=O)(=O)[C@H]1CC[C@@H]2CCC[C@H]2C1: 0.000

C9H15NO3 (±0.02 eV):

COC(=O)CN(C=O)CC1CCC1: 1.388
CC(=O)CC[C@H](CC(N)=O)C(C)=O: 0.000

C16H23N3O (±0.013 eV):

CN[C@]1(C#N)C[C@H]2CCC[C@@H]2C[C@H]1COc1cc[nH]c1: 0.134
CN[C@]1(C#N)C[C@H]2CCC[C@H]2C[C@H]1COc1cc[nH]c1: 0.084
CN[C@]1(C#N)C[C@@H]2CCC[C@H]2C[C@@H]1COc1cc[nH]c1: 0.055
CN[C@]1(C#N)C[C@H]2CCC[C@H]2C[C@@H]1COc1cc[nH]c1: 0.000

C12H22OSi (±0.01 eV):

C=C(CO/C=C\C1CCC1)[Si](C)(C)C: 0.008
C=C(CO/C=C/C1CCC1)[Si](C)(C)C: 0.000

C7H13NO2 (±0.009 eV):

CO[C@H]1CCC[C@H]1C(N)=O: 0.076
CO[C@H]1CCC[C@@H]1C(N)=O: 0.000

C14H16N4O3S2 (±0.014 eV):

C=CONc1c([C@H](C)c2snnc2C)ccc(S)c1/C(O)=N\O: 0.195
C=CONc1c([C@H](C)c2snnc2C)ccc(S)c1/C(O)=N/O: 0.000

C21H23N3 (±0.015 eV):

C=C[C@]1(Nc2ccccn2)CCC[C@H]1Cc1[nH]cc2ccccc12: 0.041
C=C[C@]1(Nc2ccccn2)CCC[C@@H]1Cc1[nH]cc2ccccc12: 0.000